Conformers, calculated (gas phase, atoms numbered as in the SMILES, hydrogens last, machine-learned potential, ±0.1 kcal/mol):

COC(=O)c1cccc2onnc12:

conformer,shape,energy above the lowest (kcal/mol)
1,C1-O2-C3-O4 0°; O2-C3-C5-C6 180°,0.00
2,C1-O2-C3-O4 0°; O2-C3-C5-C6 0°,1.23

COc1ccc(C[C@@H](CCl)N=O)cc1:

conformer,shape,energy above the lowest (kcal/mol)
1,C1-O2-C3-C4 178°; C5-C6-C7-C8 75°; C6-C7-C8-C9 59°; C7-C8-C9-Cl10 59°; C7-C8-N11-O12 1°,0.00
2,C1-O2-C3-C4 179°; C5-C6-C7-C8 72°; C6-C7-C8-C9 64°; C7-C8-C9-Cl10 -175°; C7-C8-N11-O12 99°,0.56
3,C1-O2-C3-C4 -179°; C5-C6-C7-C8 79°; C6-C7-C8-C9 60°; C7-C8-C9-Cl10 55°; C7-C8-N11-O12 80°,0.97
4,C1-O2-C3-C4 0°; C5-C6-C7-C8 81°; C6-C7-C8-C9 61°; C7-C8-C9-Cl10 55°; C7-C8-N11-O12 79°,1.12
5,C1-O2-C3-C4 -179°; C5-C6-C7-C8 97°; C6-C7-C8-C9 -51°; C7-C8-C9-Cl10 -166°; C7-C8-N11-O12 -114°,1.31

NCCC(N)=C=O:

conformer,shape,energy above the lowest (kcal/mol)
1,H8-N1-C2-C3 61°; N1-C2-C3-C4 66°; C2-C3-C4-N5 66°; C3-C4-N5-H14 -123°,0.00
2,H8-N1-C2-C3 -64°; N1-C2-C3-C4 -56°; C2-C3-C4-N5 77°; C3-C4-N5-H14 163°,0.01
3,H8-N1-C2-C3 -172°; N1-C2-C3-C4 175°; C2-C3-C4-N5 -64°; C3-C4-N5-H14 -112°,0.75
4,H8-N1-C2-C3 179°; N1-C2-C3-C4 -76°; C2-C3-C4-N5 59°; C3-C4-N5-H14 -143°,0.76
5,H8-N1-C2-C3 -71°; N1-C2-C3-C4 -73°; C2-C3-C4-N5 61°; C3-C4-N5-H14 107°,1.24